Conformers, computed (isolated molecules, atoms numbered as in the SMILES, hydrogens last, ±0.1 kcal/mol)

**CS(=O)(=O)[C@H](N)CCN**

conformer: shape | ΔE (kcal/mol)
1: C1-S2-C5-N6 -60°; S2-C5-N6-H14 -177°; S2-C5-C7-C8 -163°; C5-C7-C8-N9 -62°; C7-C8-N9-H20 -69°; hydrogen bond N6-H···N9 2.29 Å | 0.00
2: C1-S2-C5-N6 -151°; S2-C5-N6-H14 50°; S2-C5-C7-C8 -62°; C5-C7-C8-N9 -53°; C7-C8-N9-H20 -178° | 0.42
3: C1-S2-C5-N6 78°; S2-C5-N6-H14 -78°; S2-C5-C7-C8 -61°; C5-C7-C8-N9 84°; C7-C8-N9-H20 -88°; hydrogen bond N9-H···O3 2.11 Å | 0.42
4: C1-S2-C5-N6 -49°; S2-C5-N6-H14 -79°; S2-C5-C7-C8 -60°; C5-C7-C8-N9 -48°; C7-C8-N9-H20 -155° | 0.42
5: C1-S2-C5-N6 -173°; S2-C5-N6-H14 55°; S2-C5-C7-C8 -175°; C5-C7-C8-N9 176°; C7-C8-N9-H20 67° | 0.88

**C=CC(=C)/C=C/c1ccc(C)cc1**

1: C1-C2-C3-C4 -44°; C2-C3-C5-C6 -7°; C5-C6-C7-C8 180° | 0.00
2: C1-C2-C3-C4 -173°; C2-C3-C5-C6 -141°; C5-C6-C7-C8 14° | 0.09
3: C1-C2-C3-C4 153°; C2-C3-C5-C6 -22°; C5-C6-C7-C8 168° | 0.78
4: C1-C2-C3-C4 -36°; C2-C3-C5-C6 148°; C5-C6-C7-C8 168° | 2.55
5: C1-C2-C3-C4 -38°; C2-C3-C5-C6 -145°; C5-C6-C7-C8 16° | 2.73

**OB(O)/C=C/C=C/C=C\Oc1ccccc1**

1: H17-O1-B2-O3 0°; O1-B2-O3-H18 -180°; O1-B2-C4-C5 1°; C4-C5-C6-C7 -179°; C6-C7-C8-C9 -179° | 0.00
2: H17-O1-B2-O3 0°; O1-B2-O3-H18 0°; O1-B2-C4-C5 -180°; C4-C5-C6-C7 -180°; C6-C7-C8-C9 -178° | 2.55
3: H17-O1-B2-O3 0°; O1-B2-O3-H18 180°; O1-B2-C4-C5 1°; C4-C5-C6-C7 -180°; C6-C7-C8-C9 178° | 2.68
4: H17-O1-B2-O3 0°; O1-B2-O3-H18 0°; O1-B2-C4-C5 1°; C4-C5-C6-C7 -180°; C6-C7-C8-C9 -1° | 4.77
5: H17-O1-B2-O3 0°; O1-B2-O3-H18 1°; O1-B2-C4-C5 -178°; C4-C5-C6-C7 -19°; C6-C7-C8-C9 -179° | 5.74